# Chair cut from calcium oxide, Ca25O25, computed

Root-mean-square spreads of the atoms along three axes (Å): as cut 4.3 × 3.4 × 3.0, relaxed 3.2 × 2.5 × 2.0

Energy released: 42.5 eV, ±2%

As cut (Å):
Ca (-4.70, -2.35, -7.06); O (-4.70, -2.33, -4.69); Ca (-4.69, -2.33, -2.35); O (-4.71, 4.71, -7.07); Ca (-4.70, 4.71, -4.70); O (-4.74, 4.71, -2.36); Ca (-4.70, 4.67, -0.02); O (-2.35, -2.34, -7.04); Ca (-2.36, -2.31, -4.68); O (-2.33, -2.33, -2.33); Ca (-2.36, -2.35, 0.00); O (-2.34, -2.37, 2.34); Ca (-2.32, -2.34, 4.72); O (-2.34, -2.30, 7.06); O (-2.38, -0.02, -0.03); Ca (-2.37, -0.00, 2.33); O (-2.34, 0.01, 4.71); Ca (-2.36, 0.03, 7.06); Ca (-2.34, 2.33, -0.01); O (-2.35, 2.32, 2.34); Ca (-2.36, 2.34, 4.70); O (-2.35, 2.34, 7.11); Ca (-2.36, 4.73, -7.07); O (-2.36, 4.70, -4.73); Ca (-2.32, 4.70, -2.34); O (-2.32, 4.69, 0.02); Ca (-2.35, 4.69, 2.36); O (-2.34, 4.66, 4.71); Ca (-2.32, 4.72, 7.09); O (-0.01, -2.40, 0.03); Ca (0.02, 0.00, -0.01); O (-0.02, 2.33, 0.02); Ca (0.00, 4.68, 0.00); Ca (2.33, -2.37, -0.02); O (2.38, 0.02, 0.01); Ca (2.37, 2.37, 0.00); O (2.36, 4.69, -0.02); O (4.71, -4.74, -7.06); Ca (4.73, -4.68, -4.73); O (4.68, -4.70, -2.36); Ca (4.69, -2.40, -7.04); O (4.71, -2.34, -4.70); Ca (4.72, -2.33, -2.33); O (4.70, -2.35, 0.00); Ca (4.71, 0.01, 0.02); O (4.70, 2.36, 0.02); O (4.66, 4.67, -7.04); Ca (4.70, 4.70, -4.72); O (4.71, 4.72, -2.36); Ca (4.70, 4.72, -0.01)

Relaxed (Å):
Ca (-3.47, 0.14, -2.66); O (-4.61, -0.73, -4.27); Ca (-4.14, -2.64, -4.28); O (-3.64, 2.43, -2.25); Ca (-1.39, 2.58, -2.18); O (-1.60, 4.89, -1.88); Ca (-3.79, 4.56, -1.98); O (-1.08, 0.29, -2.33); Ca (-0.64, -1.91, -2.58); O (-2.74, -2.62, -2.70); Ca (-3.00, -2.52, -0.45); O (-3.12, -2.60, 1.72); Ca (-0.96, -2.43, 2.07); O (1.19, -1.94, 2.29); O (-3.48, -0.26, -0.27); Ca (-3.62, -0.50, 2.02); O (-1.35, -0.15, 2.31); Ca (0.89, 0.18, 2.59); Ca (-3.85, 2.01, -0.04); O (-3.96, 1.87, 2.25); Ca (-1.68, 2.09, 2.52); O (0.54, 2.47, 2.75); Ca (1.17, 0.62, -2.12); O (3.55, 1.47, -2.25); Ca (0.77, 5.06, -1.63); O (-4.05, 4.36, 0.21); Ca (-4.13, 4.04, 2.37); O (-1.98, 4.42, 2.68); Ca (0.23, 4.61, 2.80); O (-0.65, -2.20, -0.32); Ca (-1.14, 0.09, -0.02); O (-1.49, 2.37, 0.18); Ca (-1.74, 4.66, 0.37); Ca (1.66, -2.00, 0.17); O (1.27, 0.39, 0.20); Ca (1.15, 2.70, 0.55); O (0.50, 4.91, 0.62); O (2.84, -3.37, -6.76); Ca (2.12, -1.97, -5.34); O (1.48, -1.28, -3.32); Ca (4.76, -3.07, -6.31); O (4.25, -1.64, -4.87); Ca (3.81, -0.90, -2.83); O (3.60, -1.41, -0.74); Ca (3.58, 0.61, 0.03); O (3.41, 2.69, 0.65); O (0.81, 2.85, -2.30); Ca (2.57, 3.06, -3.49); O (2.95, 4.78, -2.34); Ca (4.18, 3.58, -1.04)